**Bonds broken and formed (calculated, gas phase, 298.15 K, bond dissociation enthalpies in kJ/mol, machine-learned potential, ±2 kJ/mol)**

CS(=O)(=O)C1=CC1N + chloromethane, CCl → methane, C + CS(=O)(=O)C1=CC1(N)Cl
Broken: H-C in CS(=O)(=O)C1=CC1N 340.9, C-Cl in chloromethane, CCl 349.7
Formed: H-C in methane, C 438.0, C-Cl in CS(=O)(=O)C1=CC1(N)Cl 287.0
ΔH = 690.6 - 725.0 = -34.4 kJ/mol